**Tautomeric equilibria (computed, isolated molecules, 298.15 K, ±0.4 to 1 kcal/mol)**

tautomer A: tautomer B, ΔH (A to B) (kcal/mol), ΔG (A to B) (kcal/mol)
CCON=Cn1cnnc1N: CCON=Cn1cn[nH]c1=N, 5.1, 4.4
CCOc1[nH]cnc1S(C)(=O)=O: CCOc1nc[nH]c1S(C)(=O)=O, -4.1, -4.3
CCOc1[nH]ncc1C: CCOc1n[nH]cc1C, -5.0, -5.4
CCOc1[nH]ncc1NS(=O)(=O)c1nc(Cl)ccc1C: CCOc1n[nH]cc1NS(=O)(=O)c1nc(Cl)ccc1C, -3.7, -3.7
CCOc1c(C(=O)Nc2ccc[nH]2)n[nH]c1NC: CCOC1=C(NC)NNC1C(=O)N=C1C=CC=N1, 59.4, 59.4
CCOc1c(C(=O)Nc2ccc[nH]2)n[nH]c1NC: CCOc1c(NC)n[nH]c1C(=O)N=C1CC=CN1, 7.0, 7.2
CCOc1c(C(=O)Nc2ccc[nH]2)n[nH]c1NC: CCOC1C(=NC)NNC1=C(O)N=C1C=CC=N1, 50.2, 50.9
CCOc1c(C(=O)Nc2ccc[nH]2)n[nH]c1NC: CCOC1C(=NC)N=NC1C(O)=Nc1ccc[nH]1, 36.8, 37.0
CCOc1c(C)cc(NS(=O)(=O)c2cccc(NO)c2)nc1NN: CCOc1c(C)cc(=NS(=O)(=O)c2cccc(NO)c2)[nH]c1NN, 8.6, 8.6
CCOc1c(C)cc(NS(=O)(=O)c2cccc(NO)c2)nc1NN: CCOc1c(C)cc(NS(=O)(=O)c2cccc(NO)c2)[nH]c1=NN, 15.1, 14.2